Computed bond strengths (gas phase, 298.15 K, some bonds left out, from a machine-learned potential, ±2 kJ/mol)

**C#CCc1cc(F)ccc1C#CC1CC(Br)C(C)N(CN)C1**

bond: radicals formed; bond dissociation enthalpy (kJ/mol)
C-C: [C]#C + [CH2]c1cc(F)ccc1C#CC1CC(Br)C(C)N(CN)C1; 468
C-C: C#C[CH2] + CC1C(Br)CC(C#Cc2[c]cc(F)cc2)CN1CN; 389
C-F: C#CCc1c[c]ccc1C#CC1CC(Br)C(C)N(CN)C1 + [F]; 529
C-C: C#CCc1[c]ccc(F)c1 + [C]#CC1CC(Br)C(C)N(CN)C1; 591
C-C: [C]#Cc1ccc(F)cc1CC#C + CC1C(Br)C[CH]CN1CN; 512
C-Br: C#CCc1cc(F)ccc1C#CC1C[CH]C(C)N(CN)C1 + [Br]; 300
C-N: C#CCc1cc(F)ccc1C#CC1C[N]C(C)C(Br)C1 + [CH2]N; 316
C-N: C#CCc1cc(F)ccc1C#CC1CC(Br)C(C)N([CH2])C1 + [NH2]; 339
C-H: [C]#CCc1cc(F)ccc1C#CC1CC(Br)C(C)N(CN)C1 + [H]; 557
C-H: C#C[CH]c1cc(F)ccc1C#CC1CC(Br)C(C)N(CN)C1 + [H]; 339
C-H: C#CCc1[c]c(F)ccc1C#CC1CC(Br)C(C)N(CN)C1 + [H]; 483
C-H: C#CCc1cc(F)[c]cc1C#CC1CC(Br)C(C)N(CN)C1 + [H]; 483
C-H: C#CCc1cc(F)c[c]c1C#CC1CC(Br)C(C)N(CN)C1 + [H]; 478
C-H: C#CCc1cc(F)ccc1C#C[C]1CC(Br)C(C)N(CN)C1 + [H]; 364
C-H: C#CCc1cc(F)ccc1C#CC1[CH]C(Br)C(C)N(CN)C1 + [H]; 413
C-H: C#CCc1cc(F)ccc1C#CC1C[C](Br)C(C)N(CN)C1 + [H]; 412
C-H: C#CCc1cc(F)ccc1C#CC1CC(Br)C([CH2])N(CN)C1 + [H]; 428
C-H: C#CCc1cc(F)ccc1C#CC1CC(Br)C(C)N([CH]N)C1 + [H]; 385
N-H: C#CCc1cc(F)ccc1C#CC1CC(Br)C(C)N(C[NH])C1 + [H]; 427
C-H: C#CCc1cc(F)ccc1C#CC1[CH]N(CN)C(C)C(Br)C1 + [H]; 387

**C#CCc1nnc(OC)o1**

C-C: [C]#C + [CH2]c1nnc(OC)o1; 464
C-C: C#C[CH2] + COc1nn[c]o1; 423
C-O: C#CCc1nn[c]o1 + C[O]; 478
C-O: C#CCc1nnc([O])o1 + [CH3]; 257
C-H: [C]#CCc1nnc(OC)o1 + [H]; 560
C-H: C#C[CH]c1nnc(OC)o1 + [H]; 337
C-H: C#CCc1nnc(O[CH2])o1 + [H]; 421

**C#CCn1cccn1**

C-C: [C]#C + [CH2]n1cccn1; 481
C-N: C#C[CH2] + C1=C[N]N=C1; 339
C-H: [C]#CCn1cccn1 + [H]; 559
C-H: C#C[CH]n1cccn1 + [H]; 342
C-H: C#CCn1[c]ccn1 + [H]; 502
C-H: C#CCn1c[c]cn1 + [H]; 502
C-H: C#CCn1cc[c]n1 + [H]; 492

**C#CCn1ccnc1**

C-C: [C]#C + [CH2]n1ccnc1; 483
C-N: C#C[CH2] + C1=CN=C[N]1; 279
C-H: [C]#CCn1ccnc1 + [H]; 560
C-H: C#C[CH]n1ccnc1 + [H]; 345
C-H: C#CCn1[c]cnc1 + [H]; 504
C-H: C#CCn1c[c]nc1 + [H]; 491
C-H: C#CCn1[c]ncc1 + [H]; 489

**C#CN(C#N)C1CCC1**

C-N: [C]#C + N#C[N]C1CCC1; 433
C-N: C#C[N]C1CCC1 + [C]#N; 389
C-N: C#C[N]C#N + [CH]1CCC1; 298
C-H: [C]#CN(C#N)C1CCC1 + [H]; 509
C-H: C#CN(C#N)[C]1CCC1 + [H]; 406
C-H: C#CN(C#N)C1[CH]CC1 + [H]; 423
C-H: C#CN(C#N)C1C[CH]C1 + [H]; 423

**C#CN(C(=O)Nc1conn1)C1CNCC(F)C1(F)OC**

C-N: [C]#C + COC1(F)C(F)CNCC1[N]C(=O)Nc1conn1; 490
C-N: C#C[N]C1CNCC(F)C1(F)OC + O=[C]Nc1conn1; 332
C-N: C#CN([C]=O)C1CNCC(F)C1(F)OC + [NH]c1conn1; 356
C-N: C#CN(C([NH])=O)C1CNCC(F)C1(F)OC + [c]1conn1; 495
C-N: C#C[N]C(=O)Nc1conn1 + COC1(F)[CH]CNCC1F; 315
C-F: C#CN(C(=O)Nc1conn1)C1CNC[CH]C1(F)OC + [F]; 476
C-O: C#CN(C(=O)Nc1conn1)C1CNCC(F)C1([O])F + [CH3]; 351
C-H: [C]#CN(C(=O)Nc1conn1)C1CNCC(F)C1(F)OC + [H]; 500
C-H: C#CN([C]1CNCC(F)C1(F)OC)C(=O)Nc1conn1 + [H]; 415
C-H: C#CN(C(=O)Nc1conn1)C1[CH]NCC(F)C1(F)OC + [H]; 388
N-H: C#CN(C(=O)Nc1conn1)C1C[N]CC(F)C1(F)OC + [H]; 403
C-H: C#CN(C(=O)Nc1conn1)C1CN[CH]C(F)C1(F)OC + [H]; 378
C-H: C#CN(C(=O)Nc1conn1)C1CNC[C](F)C1(F)OC + [H]; 422
C-H: C#CN(C(=O)Nc1conn1)C1CNCC(F)C1(F)O[CH2] + [H]; 413